Relaxed molecules, calculated positions (Å). Atoms in the order of the SMILES, hydrogens last

{"atoms": ["C", "C", "F", "C", "O", "O", "H", "H", "H", "H", "H"],
 "positions": [[-1.174, 0.119, 0.682], [-0.244, -0.15, -0.473], [-0.203, 0.97, -1.311], [1.167, -0.468, 0.001], [1.387, -1.398, 0.722], [2.128, 0.353, -0.435], [-1.181, -0.747, 1.34], [-0.834, 0.986, 1.244], [-2.179, 0.302, 0.314], [-0.587, -0.986, -1.081], [1.721, 1.019, -1.004]]}

SMILES: C[C@@H](F)C(=O)O


{"atoms": ["O", "C", "O", "C", "C", "C", "C", "C", "Br", "H", "H", "H", "H", "H", "H", "H", "H", "H"],
 "positions": [[-0.606, -2.49, 0.409], [-0.902, -1.641, 1.209], [-1.787, -1.855, 2.203], [-0.349, -0.245, 1.245], [0.532, 0.038, 0.055], [1.07, 1.466, -0.18], [0.92, 1.216, -1.698], [-0.049, 0.066, -1.376], [-1.904, 0.664, -1.441], [-2.087, -2.767, 2.105], [-1.185, 0.453, 1.295], [0.212, -0.13, 2.175], [1.355, -0.678, 0.03], [0.36, 2.215, 0.169], [2.06, 1.699, 0.203], [0.546, 2.023, -2.319], [1.837, 0.816, -2.13], [-0.026, -0.847, -1.958]]}

SMILES: O=C(O)C[C@@H]1CC[C@@H]1Br


{"atoms": ["C", "C", "C", "C", "O", "C", "C", "O", "C", "O", "C", "F", "H", "H", "H", "H", "H", "H", "H", "H", "H"],
 "positions": [[-2.824, 2.344, 1.609], [-2.194, 1.627, 0.668], [-0.961, 0.928, 0.965], [-0.225, 0.178, 0.126], [0.859, -0.482, 0.693], [2.003, -0.509, -0.038], [3.044, -1.342, 0.633], [2.112, 0.055, -1.094], [-0.566, -0.068, -1.302], [-1.185, 0.746, -1.953], [-0.22, -1.377, -1.991], [0.246, -2.355, -1.134], [-3.743, 2.866, 1.393], [-2.424, 2.426, 2.612], [-2.589, 1.569, -0.334], [-0.6, 0.987, 1.985], [3.044, -1.166, 1.706], [4.014, -1.121, 0.203], [2.798, -2.389, 0.462], [0.541, -1.176, -2.742], [-1.128, -1.742, -2.468]]}

SMILES: C=C/C=C(/OC(C)=O)C(=O)CF